## Bonds broken and formed (computed, isolated molecules, 298.15 K, bond dissociation enthalpies in kJ/mol, from a machine-learned potential, ±2 kJ/mol)

FC(F)(F)c1cc(Cl)nc(Br)n1 + ammonia, N → NC(F)(F)F + Clc1ccnc(Br)n1: ΔH -12 kJ/mol
  broken: C-C in FC(F)(F)c1cc(Cl)nc(Br)n1 428, N-H in ammonia, N 449
  formed: C-N in NC(F)(F)F 436, C-H in Clc1ccnc(Br)n1 453

CCC=CCCl + hydrogen, [H][H] → CC=CCC + hydrogen chloride, Cl: ΔH -69 kJ/mol
  broken: C-Cl in CCC=CCCl 292, H-H in hydrogen, [H][H] 435
  formed: C-H in CC=CCC 365, Cl-H in hydrogen chloride, Cl 431